Calculated isomers (isolated molecules, 298.15 K)

C4H9FO2 (±1.4 kJ/mol):

| isomer | enthalpy above the lowest of these (kJ/mol) |
| --- | --- |
| OCC(CO)CF | 0.0 |
| OCCOCCF | 39.3 |

C14H17N5O5 (±4 kJ/mol):

| isomer | enthalpy above the lowest of these (kJ/mol) |
| --- | --- |
| COC(=O)c1nc(N(C(C)=O)C(N)=O)c(/C=N/O)c2c1NCCC2 | 0.0 |
| CNNc1cc(C#N)n([C@@H](O)OC(C)=O)c1COc1c[nH]c(O)c1 | 226.5 |